# Conformers, calculated (isolated molecules, atoms numbered as in the SMILES, hydrogens last, ±0.004 eV)

## COC(=O)C(=S)C[C@@H]1CO1

{"conformer": "1", "shape": "C1-O2-C3-O4 -3°; O2-C3-C5-S6 52°; C3-C5-C7-C8 68°; C5-C7-C8-C9 29°", "energy_above_the_lowest_ev": 0.000}
{"conformer": "2", "shape": "C1-O2-C3-O4 2°; O2-C3-C5-S6 -56°; C3-C5-C7-C8 -75°; C5-C7-C8-C9 136°", "energy_above_the_lowest_ev": 0.020}
{"conformer": "3", "shape": "C1-O2-C3-O4 2°; O2-C3-C5-S6 36°; C3-C5-C7-C8 73°; C5-C7-C8-C9 -93°", "energy_above_the_lowest_ev": 0.020}
{"conformer": "4", "shape": "C1-O2-C3-O4 -1°; O2-C3-C5-S6 -25°; C3-C5-C7-C8 95°; C5-C7-C8-C9 -93°", "energy_above_the_lowest_ev": 0.023}
{"conformer": "5", "shape": "C1-O2-C3-O4 4°; O2-C3-C5-S6 -129°; C3-C5-C7-C8 59°; C5-C7-C8-C9 24°", "energy_above_the_lowest_ev": 0.030}

## COC(=O)C(=S)CCCO

{"conformer": "1", "shape": "C1-O2-C3-O4 2°; O2-C3-C5-S6 80°; C3-C5-C7-C8 -45°; C5-C7-C8-C9 -70°; C7-C8-C9-O10 55°; hydrogen bond O10-H···O4 2.00 Å", "energy_above_the_lowest_ev": 0.000}
{"conformer": "2", "shape": "C1-O2-C3-O4 1°; O2-C3-C5-S6 -115°; C3-C5-C7-C8 93°; C5-C7-C8-C9 -53°; C7-C8-C9-O10 -53°", "energy_above_the_lowest_ev": 0.029}
{"conformer": "3", "shape": "C1-O2-C3-O4 0°; O2-C3-C5-S6 58°; C3-C5-C7-C8 102°; C5-C7-C8-C9 -53°; C7-C8-C9-O10 -52°", "energy_above_the_lowest_ev": 0.042}
{"conformer": "4", "shape": "C1-O2-C3-O4 2°; O2-C3-C5-S6 100°; C3-C5-C7-C8 -55°; C5-C7-C8-C9 -62°; C7-C8-C9-O10 -62°", "energy_above_the_lowest_ev": 0.052}
{"conformer": "5", "shape": "C1-O2-C3-O4 1°; O2-C3-C5-S6 90°; C3-C5-C7-C8 -69°; C5-C7-C8-C9 177°; C7-C8-C9-O10 -62°", "energy_above_the_lowest_ev": 0.062}

## COC(=O)C(=S)CS

{"conformer": "1", "shape": "C1-O2-C3-O4 0°; O2-C3-C5-S6 40°; C3-C5-C7-S8 70°; C5-C7-S8-H14 64°", "energy_above_the_lowest_ev": 0.000}
{"conformer": "2", "shape": "C1-O2-C3-O4 1°; O2-C3-C5-S6 24°; C3-C5-C7-S8 69°; C5-C7-S8-H14 -78°", "energy_above_the_lowest_ev": 0.019}
{"conformer": "3", "shape": "C1-O2-C3-O4 -1°; O2-C3-C5-S6 142°; C3-C5-C7-S8 -62°; C5-C7-S8-H14 -63°", "energy_above_the_lowest_ev": 0.048}
{"conformer": "4", "shape": "C1-O2-C3-O4 0°; O2-C3-C5-S6 149°; C3-C5-C7-S8 -63°; C5-C7-S8-H14 80°", "energy_above_the_lowest_ev": 0.097}

## COC(=O)C(=S)CSC

{"conformer": "1", "shape": "C1-O2-C3-O4 0°; O2-C3-C5-S6 36°; C3-C5-C7-S8 73°; C5-C7-S8-C9 71°", "energy_above_the_lowest_ev": 0.000}
{"conformer": "2", "shape": "C1-O2-C3-O4 2°; O2-C3-C5-S6 -136°; C3-C5-C7-S8 58°; C5-C7-S8-C9 63°", "energy_above_the_lowest_ev": 0.046}
{"conformer": "3", "shape": "C1-O2-C3-O4 1°; O2-C3-C5-S6 32°; C3-C5-C7-S8 67°; C5-C7-S8-C9 -110°", "energy_above_the_lowest_ev": 0.068}

## COC(=O)C(=S)Cc1ccc(N)cc1

{"conformer": "1", "shape": "C1-O2-C3-O4 0°; O2-C3-C5-S6 43°; C3-C5-C7-C8 67°; C5-C7-C8-C9 77°; C10-C11-N12-H22 26°", "energy_above_the_lowest_ev": 0.000}
{"conformer": "2", "shape": "C1-O2-C3-O4 0°; O2-C3-C5-S6 -48°; C3-C5-C7-C8 -64°; C5-C7-C8-C9 99°; C10-C11-N12-H22 27°", "energy_above_the_lowest_ev": 0.000}
{"conformer": "3", "shape": "C1-O2-C3-O4 0°; O2-C3-C5-S6 46°; C3-C5-C7-C8 65°; C5-C7-C8-C9 -98°; C10-C11-N12-H22 27°", "energy_above_the_lowest_ev": 0.002}
{"conformer": "4", "shape": "C1-O2-C3-O4 0°; O2-C3-C5-S6 135°; C3-C5-C7-C8 -59°; C5-C7-C8-C9 104°; C10-C11-N12-H22 -26°", "energy_above_the_lowest_ev": 0.054}

## COC(=O)C(=S)Cc1ccco1

{"conformer": "1", "shape": "C1-O2-C3-O4 1°; O2-C3-C5-S6 42°; C3-C5-C7-C8 65°; C5-C7-C8-C9 -102°", "energy_above_the_lowest_ev": 0.000}
{"conformer": "2", "shape": "C1-O2-C3-O4 0°; O2-C3-C5-S6 46°; C3-C5-C7-C8 63°; C5-C7-C8-C9 -102°", "energy_above_the_lowest_ev": 0.000}
{"conformer": "3", "shape": "C1-O2-C3-O4 0°; O2-C3-C5-S6 52°; C3-C5-C7-C8 75°; C5-C7-C8-C9 110°", "energy_above_the_lowest_ev": 0.031}
{"conformer": "4", "shape": "C1-O2-C3-O4 -1°; O2-C3-C5-S6 132°; C3-C5-C7-C8 -54°; C5-C7-C8-C9 107°", "energy_above_the_lowest_ev": 0.052}